# Vibrations, calculated (isolated molecules, harmonic)

## CC(C)(C)C1CCN(F)CC1, C9H18FN

Harmonic vibrations (cm^-1): 32, 83, 184, 229, 231, 246, 264, 272, 287, 327, 328, 362, 384, 443, 447, 468, 498, 507, 587, 774, 810, 815, 866, 946, 948, 951, 955, 958, 968, 1013, 1031, 1043, 1050, 1079, 1126, 1145, 1173, 1189, 1232, 1265, 1283, 1296, 1300, 1307, 1334, 1345, 1364, 1388, 1395, 1402, 1404, 1407, 1432, 1481, 1489, 1492, 1495, 1498, 1508, 1515, 1518, 1528, 1529, 2981, 2990, 2994, 3025, 3028, 3034, 3052, 3056, 3096, 3100, 3103, 3103, 3110, 3113, 3114, 3117, 3118, 3118
Zero-point energy: 165.1 kcal/mol
Entropy at 298.15 K (vibrations below 60 cm^-1 counted as 60): 433.8 J/(mol K)
Rotational constants (GHz): 2.333, 0.602, 0.549

## CO[C@@H](c1ccccn1)[C@@H]1CC[C@@H](CN)C[C@@](N)(NN)C1, C15H27N5O

Harmonic vibrations (cm^-1): 32, 36, 47, 65, 84, 92, 100, 111, 156, 165, 184, 195, 208, 226, 237, 249, 263, 280, 298, 315, 343, 350, 384, 397, 405, 409, 436, 445, 464, 481, 525, 539, 568, 617, 623, 650, 670, 761, 795, 799, 817, 826, 851, 855, 865, 894, 908, 912, 929, 943, 962, 972, 984, 992, 1002, 1010, 1014, 1050, 1065, 1072, 1077, 1088, 1098, 1114, 1120, 1134, 1139, 1144, 1154, 1163, 1185, 1188, 1200, 1213, 1232, 1243, 1260, 1277, 1280, 1283, 1292, 1309, 1312, 1327, 1331, 1338, 1360, 1370, 1374, 1383, 1392, 1403, 1415, 1418, 1428, 1468, 1481, 1483, 1491, 1494, 1498, 1500, 1510, 1513, 1516, 1517, 1620, 1639, 1660, 1670, 1675, 2979, 2989, 3006, 3012, 3014, 3021, 3026, 3034, 3055, 3060, 3066, 3069, 3070, 3080, 3102, 3135, 3174, 3187, 3202, 3212, 3451, 3462, 3476, 3503, 3555, 3584, 3587
Zero-point energy: 268.5 kcal/mol
Entropy at 298.15 K (vibrations below 60 cm^-1 counted as 60): 624.4 J/(mol K)
Rotational constants (GHz): 0.434, 0.206, 0.159

## CO[C@@H](c1ccccn1)[C@@H]1CC[C@@H](CN)C[C@](N)(NN)C1, C15H27N5O

Harmonic vibrations (cm^-1): 26, 39, 49, 58, 67, 79, 98, 128, 146, 164, 170, 174, 202, 211, 230, 236, 264, 272, 277, 311, 334, 340, 365, 402, 409, 412, 436, 452, 455, 488, 531, 540, 552, 602, 618, 640, 672, 762, 780, 794, 800, 817, 839, 855, 861, 872, 887, 910, 925, 930, 960, 974, 985, 995, 1010, 1015, 1031, 1046, 1065, 1074, 1082, 1089, 1100, 1114, 1118, 1127, 1139, 1152, 1162, 1166, 1172, 1186, 1194, 1215, 1241, 1248, 1252, 1278, 1278, 1294, 1296, 1305, 1314, 1320, 1334, 1350, 1365, 1371, 1377, 1384, 1394, 1395, 1407, 1415, 1420, 1468, 1480, 1482, 1489, 1494, 1499, 1500, 1506, 1510, 1517, 1519, 1620, 1639, 1654, 1664, 1677, 2995, 2999, 3004, 3008, 3015, 3021, 3023, 3029, 3034, 3058, 3065, 3065, 3073, 3076, 3081, 3138, 3174, 3188, 3202, 3212, 3437, 3496, 3505, 3506, 3563, 3587, 3596
Zero-point energy: 268.1 kcal/mol
Entropy at 298.15 K (vibrations below 60 cm^-1 counted as 60): 633.0 J/(mol K)
Rotational constants (GHz): 0.461, 0.185, 0.146